Reaction thermochemistry, calculated (gas phase, 298.15 K, machine-learned potential, ±0.03 eV)

| reaction | heat of reaction (eV) | Gibbs energy of reaction (eV) |
| --- | --- | --- |
| C#CCOC(=O)C(N)C1CC1 + chlorine, ClCl = C#CCOC(=O)C(N)C1(Cl)CC1 + hydrogen chloride, Cl | -1.281 | -1.238 |
| C#CCOC(=O)C(N)C1CC1 + chlorine, ClCl = C#CCOC(=O)C(N)(Cl)C1CC1 + hydrogen chloride, Cl | -1.430 | -1.379 |
| C#CCOC(=O)C(N)C1CC1 + hydrogen, [H][H] = C#CCOC(=O)C(N)CCC | -1.581 | -1.253 |
| C#CCOC(=O)C(N)C1CC1 + hydrogen, [H][H] = C#CCOC(=O)C(N)C(C)C | -1.657 | -1.301 |
| C#CCOC(=O)C(N)C1CC1 + methane, C = acetylene, C#C + CCOC(=O)C(N)C1CC1 | 0.093 | 0.091 |
| C#CCOC(=O)C(N)C1CC1 + hydrogen, [H][H] = C=CCOC(=O)C(N)C1CC1 | -1.871 | -1.477 |
| C#CCOC(=O)C(N)C1CC1 + water, O = hydroxymethylacetylene, C#CCO + NC(C(=O)O)C1CC1 | 0.130 | 0.078 |
| C#CCOC(=O)C(N)C1CC1 + methane, C = C#CCOC(C)=O + aminomethylcyclopropane, NCC1CC1 | 0.184 | 0.050 |
| C#CCOC(=O)C(N)C=O + chlorine, ClCl = C#CCOC(=O)C(N)(Cl)C=O + hydrogen chloride, Cl | -1.310 | -1.277 |
| C#CCOC(=O)C(N)C=O + methane, C = C#CCOC(=O)CN + acetaldehyde, CC=O | 0.108 | -0.016 |
| C#CCOC(=O)C(N)C=O + hydroxylamine, NO = C#CCOC(=O)C(N)C=NO + water, O | -0.512 | -0.463 |
| C#CCOC(=O)C(N)C=O + methanol, CO = C#CCOC(=O)C(N)C(O)OC | -0.729 | -0.159 |
| C#CCOC(=O)C(N)C=O + water, O = hydroxymethylacetylene, C#CCO + NC(C=O)C(=O)O | 0.051 | 0.011 |
| C#CCOC(=O)C(N)C=O + hydrogen, [H][H] = C=CCOC(=O)C(N)C=O | -1.882 | -1.506 |
| C#CCOC(=O)C(N)C=O + methylamine, CN = C#CCOC(=O)C(N)C=NC + water, O | -0.250 | -0.197 |
| C#CCOC(=O)C(N)C=O + methane, C = acetylene, C#C + CCOC(=O)C(N)C=O | 0.077 | 0.072 |